# Bond dissociation enthalpies (computed, gas phase, 298.15 K, machine-learned potential, ±0.02 eV)

## C=CC=C(B(O)O)C(=O)C(F)F

bond: radicals formed, bond dissociation enthalpy (eV)
C-C: C=CC=C([C]=O)B(O)O + F[CH]F, 3.209
C-H: C=CC=C(B(O)O)C(=O)[C](F)F + hydrogen atom ([H]), 4.125
C-C: C=CC=[C]B(O)O + O=[C]C(F)F, 4.213
C-H: C=[C]C=C(B(O)O)C(=O)C(F)F + hydrogen atom ([H]), 4.297
C-H: C=C[C]=C(B(O)O)C(=O)C(F)F + hydrogen atom ([H]), 4.338
C-F: C=CC=C(B(O)O)C(=O)[CH]F + fluorine atom ([F]), 4.726
C-H: [CH]=CC=C(B(O)O)C(=O)C(F)F + hydrogen atom ([H]), 4.859
C-C: vinyl radical ([CH]=C) + [CH]=C(B(O)O)C(=O)C(F)F, 5.015
O-H: C=CC=C(B([O])O)C(=O)C(F)F + hydrogen atom ([H]), 5.062
C-B: C=CC=[C]C(=O)C(F)F + O[B]O, 5.226
B-O: C=CC=C([B]O)C(=O)C(F)F + hydroxyl radical ([OH]), 6.483

## CC(=O)OCOC(C)=S

C-O: [CH2]OC(C)=O + CC([O])=S, 2.797
C-O: CC([O])=O + [CH2]OC(C)=S, 3.859
C-H: [CH2]C(=S)OCOC(C)=O + hydrogen atom ([H]), 3.944
C-C: CC(=O)OCO[C]=S + methyl radical ([CH3]), 3.945
C-O: CC(=O)OC[O] + C[C]=S, 3.957
C-O: acetyl radical (C[C]=O) + CC(=S)OC[O], 3.996
C-C: methyl radical ([CH3]) + CC(=S)OCO[C]=O, 4.122
C-H: [CH2]C(=O)OCOC(C)=S + hydrogen atom ([H]), 4.274
C-H: CC(=O)O[CH]OC(C)=S + hydrogen atom ([H]), 4.347

## ClC1CCN(Cc2ccccc2)C1

C-N: ClC1CC[N]C1 + benzyl radical ([CH2]c1ccccc1), 2.866
C-Cl: chlorine atom ([Cl]) + [CH]1CCN(Cc2ccccc2)C1, 3.592
C-H: ClC1CCN([CH]c2ccccc2)C1 + hydrogen atom ([H]), 3.636
C-H: ClC1[CH]N(Cc2ccccc2)CC1 + hydrogen atom ([H]), 3.790
C-H: ClC1C[CH]N(Cc2ccccc2)C1 + hydrogen atom ([H]), 3.958
C-C: [CH2]N1CCC(Cl)C1 + phenyl radical ([c]1ccccc1), 4.145
C-H: Cl[C]1CCN(Cc2ccccc2)C1 + hydrogen atom ([H]), 4.149
C-H: ClC1[CH]CN(Cc2ccccc2)C1 + hydrogen atom ([H]), 4.241
C-H: ClC1CCN(Cc2c[c]ccc2)C1 + hydrogen atom ([H]), 4.876
C-H: ClC1CCN(Cc2[c]cccc2)C1 + hydrogen atom ([H]), 4.891
C-H: ClC1CCN(Cc2cc[c]cc2)C1 + hydrogen atom ([H]), 4.892

## O=CN1CC(C2CC2)CC1=O

C-H: O=CN1CC(C2CC2)[CH]C1=O + hydrogen atom ([H]), 4.108
C-H: O=CN1C[C](C2CC2)CC1=O + hydrogen atom ([H]), 4.115
C-H: O=CN1[CH]C(C2CC2)CC1=O + hydrogen atom ([H]), 4.121
C-H: O=[C]N1CC(C2CC2)CC1=O + hydrogen atom ([H]), 4.212
C-C: O=CN1C[CH]CC1=O + [CH]1CC1, 4.221
C-N: formyl radical ([CH]=O) + O=C1CC(C2CC2)C[N]1, 4.391
C-H: O=CN1CC([C]2CC2)CC1=O + hydrogen atom ([H]), 4.644
C-H: O=CN1CC(C2[CH]C2)CC1=O + hydrogen atom ([H]), 4.734

## CC(=C=O)S(C)=O

C-S: CC(=C=O)[S]=O + methyl radical ([CH3]), 2.282
C-S: C[C]=C=O + C[S]=O, 2.349
C-C: methyl radical ([CH3]) + CS(=O)[C]=C=O, 3.722
C-H: [CH2]C(=C=O)S(C)=O + hydrogen atom ([H]), 4.026
C-H: [CH2]S(=O)C(C)=C=O + hydrogen atom ([H]), 4.403

## NCC#Cc1nnsn1

C-N: amino radical ([NH2]) + [CH2]C#Cc1nnsn1, 3.122
C-H: N[CH]C#Cc1nnsn1 + hydrogen atom ([H]), 3.390
N-H: [NH]CC#Cc1nnsn1 + hydrogen atom ([H]), 4.420
C-C: [CH2]N + [C]#Cc1nnsn1, 5.180
C-C: [C]#CCN + [c]1nnsn1, 6.110

## C=CC(CC)OC(=O)CSC

C-S: [CH2]C(=O)OC(C=C)CC + C[S], 2.984
C-O: C=C[CH]CC + CSCC([O])=O, 3.212
C-C: C=C[CH]OC(=O)CSC + ethyl radical ([CH2]C), 3.245
C-S: C=CC(CC)OC(=O)C[S] + methyl radical ([CH3]), 3.271
C-C: C=CC(CC)O[C]=O + [CH2]SC, 3.656
C-H: C=C[C](CC)OC(=O)CSC + hydrogen atom ([H]), 3.691
C-H: C=CC(CC)OC(=O)[CH]SC + hydrogen atom ([H]), 3.888
C-C: [CH2]C(C=C)OC(=O)CSC + methyl radical ([CH3]), 3.960
C-H: [CH2]SCC(=O)OC(C=C)CC + hydrogen atom ([H]), 4.112
C-C: vinyl radical ([CH]=C) + CC[CH]OC(=O)CSC, 4.322
C-H: C=CC([CH]C)OC(=O)CSC + hydrogen atom ([H]), 4.339
C-O: C=CC([O])CC + CSC[C]=O, 4.359
C-H: [CH2]CC(C=C)OC(=O)CSC + hydrogen atom ([H]), 4.428
C-H: C=[C]C(CC)OC(=O)CSC + hydrogen atom ([H]), 4.764
C-H: [CH]=CC(CC)OC(=O)CSC + hydrogen atom ([H]), 4.840